Computed electron affinities of radicals (isolated molecules, 298.15 K, ±2 kJ/mol):

radical: anion | electron affinity (kJ/mol)
NC(=O)c1cc2cccc([S])c2[nH]1: NC(=O)c1cc2cccc([S-])c2[nH]1 | 248
NC(=O)C1=Cc2cccc(S)c2[N]1: NC(=O)c1cc2cccc(S)c2[n-]1 | 303
[NH]C(=O)c1cc2cccc([N+](=O)[O-])c2[nH]1: [NH-]C(=O)c1cc2cccc([N+](=O)[O-])c2[nH]1 | 345
NC(=O)C1=Cc2cccc([N+](=O)[O-])c2[N]1: NC(=O)c1cc2cccc([N+](=O)[O-])c2[n-]1 | 338
[NH]C(=O)c1cccc2cc(Br)[nH]c12: [NH-]C(=O)c1cccc2cc(Br)[nH]c12 | 337
NC(=O)c1cccc2c1[N]C(Br)=C2: NC(=O)c1cccc2cc(Br)[n-]c12 | 315
[NH]C(=O)c1cccc2cc(C(F)(F)F)[nH]c12: [NH-]C(=O)c1cccc2cc(C(F)(F)F)[nH]c12 | 348
NC(=O)c1cccc2c1[N]C(C(F)(F)F)=C2: NC(=O)c1cccc2cc(C(F)(F)F)[n-]c12 | 339
[NH]C(=O)c1cccc2cc(Cl)[nH]c12: [NH-]C(=O)c1cccc2cc(Cl)[nH]c12 | 336
NC(=O)c1cccc2c1[N]C(Cl)=C2: NC(=O)c1cccc2cc(Cl)[n-]c12 | 312
[NH]C(=O)c1cccc2cc(F)[nH]c12: [NH-]C(=O)c1cccc2cc(F)[nH]c12 | 335
NC(=O)c1cccc2c1[N]C(F)=C2: NC(=O)c1cccc2cc(F)[n-]c12 | 302
[NH]Cc1cc2cccc(C(=O)O)c2[nH]1: [NH-]Cc1cc2cccc(C(=O)O)c2[nH]1 | 154
NCc1cc2cccc(C([O])=O)c2[nH]1: NCc1cc2cccc(C(=O)[O-])c2[nH]1 | 375
NCC1=Cc2cccc(C(=O)O)c2[N]1: NCc1cc2cccc(C(=O)O)c2[n-]1 | 344
NCC1=Cc2cccc(C(F)(F)F)c2[N]1: NCc1cc2cccc(C(F)(F)F)c2[n-]1 | 293